# Computed geometry (gas phase, Å, at the energy minimum)

32
C11H19NO
H -0.3987 0.0035 -2.4076
H 0.9318 -1.5745 -1.2661
H -1.5280 -0.2186 3.0001
H 3.9558 -3.1369 -1.0000
C -0.2099 -0.8947 1.4290
H -0.9938 -1.4382 0.8933
O 2.9626 -1.9026 1.1060
C 0.7803 -0.3013 0.4303
H -2.8550 1.2284 -1.4757
C -0.8347 0.2081 2.2747
H -2.3640 0.7145 0.8591
H -2.0058 2.0088 1.9851
H -1.8108 1.8617 -2.7259
H 0.1067 2.4958 0.9035
H 2.6055 -4.1359 -0.4822
C 0.1589 0.7861 -0.4392
C -1.8272 1.5136 -1.6950
C 2.4248 -2.0832 0.0265
H -1.4332 -0.5485 -1.1027
H -0.6587 3.2853 -1.2339
H 0.3213 -1.6160 2.0500
H 0.9692 1.2876 -0.9769
C -0.5960 1.8504 0.3702
C -1.5478 1.2196 1.3857
C -0.8764 0.3116 -1.4775
C 2.8733 -3.1743 -0.9159
N 1.3855 -1.3237 -0.4065
C -1.3464 2.6090 -0.7235
H 2.4279 -3.0945 -1.9055
H -0.0490 0.7118 2.8456
H 1.5986 0.1373 1.0050
H -2.1668 3.2095 -0.3302

Structure: CC(=O)N[C@@H]1CCC[C@@H]2CCC[C@@H]21

57
C22H33NO
H 2.3460 -0.4906 -0.8043
H -0.8028 2.7335 3.9467
C -0.8074 -3.5305 -0.1733
C -0.3406 2.5436 2.9767
H 1.1320 -3.5933 0.4460
H -1.3578 2.8613 -3.2916
H -2.6458 2.5144 -1.3819
C -0.6338 1.2851 0.0772
H 1.2779 3.2790 0.9024
H -0.5894 2.3758 0.1424
H 0.5315 -1.2648 2.1144
H -0.0928 1.0260 -0.8381
C 2.9012 -1.0991 1.1902
H -2.3690 -1.1574 -2.2145
H 3.5256 0.7920 2.0324
C 0.1307 0.6716 1.2655
O -1.7548 -2.8526 -0.5469
C -1.9641 0.9191 -2.6208
C 2.5899 0.2432 1.9092
N 0.4013 -2.9923 0.1100
C -0.6302 1.3271 -4.6046
C -1.3206 1.7974 -3.4906
H -0.0376 -0.4070 -5.7249
C -1.2102 -0.9241 -3.9980
C -2.0899 0.8686 -0.0955
C -2.6830 1.4225 -1.3952
H -0.0255 -5.4825 0.4067
H 1.8812 1.1642 0.1279
H 3.9722 -1.1501 0.9904
H 0.1492 -1.2277 -0.9005
H -1.1017 -5.4615 -1.0023
C -0.5724 -0.0373 -4.8613
C 1.6029 1.1652 1.1839
H 2.2299 0.0415 2.9202
C 0.6592 -1.5580 0.0058
H -3.7368 1.1406 -1.4516
H -2.6914 1.2237 0.7442
H 2.6873 -1.9326 1.8641
H -0.9956 -1.1621 1.2813
H -0.0228 0.4798 3.4026
C -0.9166 -5.0281 -0.0216
H -2.1756 -0.2194 -0.1130
H -1.7748 -5.2503 0.6075
H -1.5501 0.7845 2.6126
H -0.1384 2.0257 -5.2676
C 0.0504 -0.8605 1.2197
H 2.6043 -2.1975 -0.6378
C 2.1709 -1.3303 -0.1340
H 1.6427 2.3311 3.7748
C 1.7540 2.6253 1.6379
C -1.9004 -0.4513 -2.8880
H -0.8625 3.1735 2.2507
C 1.1360 2.9130 2.9991
H 1.2701 3.9654 3.2539
H 2.8157 2.8824 1.6344
C -0.4971 1.0737 2.6140
H -1.1710 -1.9883 -4.1871

Structure: CC(=O)N[C@@H]1CCC[C@@H]2CCCC[C@]2(CCCc2ccccc2)C1